Vibrations (computed, isolated molecules, harmonic)

CC(C)(C)[C@H]1CC[C@](F)([C@](C)(O)[C@@H]2CCNC2)S1, C14H26FNOS:

Vibrational wavenumbers, cm⁻¹: 26, 45, 63, 83, 100, 103, 160, 176, 205, 216, 224, 244, 258, 262, 272, 293, 298, 312, 327, 334, 356, 358, 376, 399, 416, 428, 439, 461, 500, 518, 543, 574, 624, 656, 668, 695, 780, 803, 841, 866, 904, 917, 942, 951, 952, 953, 957, 962, 966, 986, 993, 1022, 1031, 1038, 1041, 1059, 1063, 1098, 1112, 1119, 1144, 1152, 1181, 1202, 1204, 1209, 1233, 1247, 1254, 1264, 1267, 1286, 1287, 1298, 1315, 1335, 1336, 1359, 1364, 1384, 1395, 1400, 1402, 1405, 1431, 1437, 1445, 1484, 1487, 1491, 1492, 1492, 1497, 1502, 1507, 1511, 1515, 1521, 1525, 1538, 2951, 2972, 3023, 3026, 3029, 3037, 3039, 3060, 3061, 3068, 3087, 3097, 3099, 3102, 3105, 3106, 3108, 3112, 3114, 3122, 3128, 3140, 3142, 3151, 3541, 3746
Zero-point energy: 10.621 eV
Entropy at 298.15 K (vibrations below 60 cm^-1 counted as 60): 583.8 J/(mol K)
Rotational constants (GHz): 0.863, 0.209, 0.200

CC(C)(C)[C@H]1CC[C@@](F)([C@](C)(O)[C@@H]2CCNC2)S1, C14H26FNOS:

Vibrational wavenumbers, cm⁻¹: 38, 44, 64, 74, 101, 128, 160, 198, 201, 219, 230, 238, 246, 256, 288, 294, 303, 305, 321, 334, 347, 359, 380, 399, 410, 412, 431, 434, 476, 550, 579, 583, 623, 672, 725, 731, 762, 809, 829, 843, 862, 884, 917, 946, 948, 951, 957, 961, 966, 969, 992, 1008, 1027, 1038, 1042, 1044, 1061, 1079, 1081, 1116, 1123, 1151, 1182, 1192, 1206, 1231, 1239, 1247, 1257, 1260, 1286, 1295, 1297, 1308, 1332, 1348, 1350, 1351, 1358, 1374, 1377, 1400, 1401, 1402, 1421, 1429, 1468, 1481, 1487, 1491, 1492, 1493, 1495, 1498, 1500, 1513, 1515, 1516, 1520, 1527, 3025, 3026, 3027, 3031, 3041, 3050, 3055, 3059, 3064, 3071, 3085, 3099, 3102, 3104, 3105, 3109, 3110, 3112, 3118, 3122, 3133, 3140, 3146, 3150, 3498, 3815
Zero-point energy: 10.629 eV
Entropy at 298.15 K (vibrations below 60 cm^-1 counted as 60): 582.4 J/(mol K)
Rotational constants (GHz): 0.815, 0.218, 0.210

CCc1cccnc1NP(C)C, C9H15N2P:

Vibrational wavenumbers, cm⁻¹: 35, 72, 96, 128, 144, 173, 193, 195, 215, 229, 284, 295, 332, 348, 439, 465, 487, 543, 586, 623, 685, 720, 756, 788, 794, 804, 818, 832, 873, 918, 936, 958, 973, 982, 983, 1062, 1089, 1095, 1131, 1199, 1260, 1272, 1305, 1308, 1318, 1351, 1363, 1417, 1424, 1454, 1465, 1477, 1486, 1490, 1499, 1504, 1509, 1523, 1627, 1644, 3026, 3035, 3036, 3040, 3078, 3118, 3119, 3120, 3122, 3148, 3148, 3169, 3173, 3215, 3650
Zero-point energy: 6.210 eV
Entropy at 298.15 K (vibrations below 60 cm^-1 counted as 60): 475.8 J/(mol K)
Rotational constants (GHz): 1.165, 0.606, 0.459

C[S@](=O)[C@@H]1C(=O)OC[C@@H]1c1ccc(F)cc1, C11H11FO3S:

Vibrational wavenumbers, cm⁻¹: 42, 51, 66, 86, 141, 158, 173, 220, 229, 241, 262, 306, 333, 367, 413, 422, 441, 471, 525, 544, 594, 640, 694, 705, 711, 743, 791, 828, 834, 848, 860, 917, 958, 964, 965, 982, 992, 1006, 1036, 1066, 1087, 1100, 1123, 1162, 1185, 1209, 1217, 1232, 1248, 1272, 1291, 1321, 1332, 1335, 1378, 1399, 1456, 1464, 1470, 1527, 1555, 1642, 1659, 1836, 3041, 3045, 3068, 3112, 3146, 3153, 3167, 3187, 3197, 3218, 3218
Zero-point energy: 5.559 eV
Entropy at 298.15 K (vibrations below 60 cm^-1 counted as 60): 501.2 J/(mol K)
Rotational constants (GHz): 0.747, 0.354, 0.294

O=C(C(=O)c1cccs1)c1ccco1, C10H6O3S:

Vibrational wavenumbers, cm⁻¹: 24, 49, 66, 129, 157, 169, 188, 237, 281, 368, 438, 476, 512, 575, 604, 625, 668, 712, 736, 737, 773, 779, 818, 863, 876, 882, 900, 910, 934, 938, 1029, 1055, 1088, 1104, 1114, 1201, 1257, 1264, 1280, 1355, 1390, 1434, 1454, 1505, 1556, 1602, 1700, 1720, 3225, 3248, 3253, 3266, 3286, 3292
Zero-point energy: 3.726 eV
Entropy at 298.15 K (vibrations below 60 cm^-1 counted as 60): 454.3 J/(mol K)
Rotational constants (GHz): 1.823, 0.324, 0.288

COC/C=C/C=N/c1ccncc1, C10H12N2O:

Vibrational wavenumbers, cm⁻¹: 32, 45, 68, 74, 106, 168, 182, 224, 236, 256, 340, 363, 391, 452, 462, 542, 586, 628, 675, 754, 817, 846, 864, 872, 975, 983, 988, 1002, 1006, 1009, 1019, 1080, 1101, 1114, 1171, 1182, 1199, 1228, 1231, 1242, 1254, 1265, 1296, 1316, 1353, 1384, 1420, 1444, 1481, 1500, 1509, 1521, 1525, 1604, 1636, 1669, 1713, 2967, 2997, 3015, 3036, 3054, 3147, 3157, 3170, 3176, 3179, 3199, 3211
Zero-point energy: 5.561 eV
Entropy at 298.15 K (vibrations below 60 cm^-1 counted as 60): 472.9 J/(mol K)
Rotational constants (GHz): 3.726, 0.218, 0.209